Bonds broken and formed, calculated (isolated molecules, 298.15 K, bond dissociation enthalpies in kcal/mol, from a machine-learned potential, ±0.6 kcal/mol):

CC(C)c1ccc([N+](=O)[O-])cn1 + [H][H] -> CCc1ccc([N+](=O)[O-])cn1 + C; broken C-C in CC(C)c1ccc([N+](=O)[O-])cn1 76.2, H-H in [H][H] 104.1; formed C-H in CCc1ccc([N+](=O)[O-])cn1 86.6, C-H in C 104.7; ΔH 180.3 - 191.3 = -11.0 kcal/mol

CCc1ccc(-c2ccccc2)nc1 + C -> CC + Cc1ccc(-c2ccccc2)nc1; broken C-C in CCc1ccc(-c2ccccc2)nc1 76.7, C-H in C 104.7; formed C-C in CC 90.0, C-H in Cc1ccc(-c2ccccc2)nc1 88.7; ΔH 181.4 - 178.7 = 2.7 kcal/mol